# Calculated bond dissociation enthalpy by substituent (gas phase, 298.15 K, machine-learned potential, ±2 kJ/mol)

{"substituent": "cyclobutyl", "molecule": "CC(C)BCC1CCC1", "product": "CC(C)[B]CC1CCC1 + [H]", "bond_dissociation_enthalpy_kj_per_mol": 433.1}
{"substituent": "phenyl", "molecule": "CC(C)BCc1ccccc1", "product": "CC(C)[B]Cc1ccccc1 + [H]", "bond_dissociation_enthalpy_kj_per_mol": 433.3}
{"substituent": "trimethylsilyl", "molecule": "CC(C)BC[Si](C)(C)C", "product": "CC(C)[B]C[Si](C)(C)C + [H]", "bond_dissociation_enthalpy_kj_per_mol": 433.7}
{"substituent": "H", "molecule": "CBC(C)C", "product": "C[B]C(C)C + [H]", "bond_dissociation_enthalpy_kj_per_mol": 434.0}
{"substituent": "silyl", "molecule": "CC(C)BC[SiH3]", "product": "CC(C)[B]C[SiH3] + [H]", "bond_dissociation_enthalpy_kj_per_mol": 434.6}

{"substituent": "cyano", "molecule": "CS(=O)(=O)C(N)C(=O)NCC#N", "product": "CS(=O)(=O)C(N)[C]=O + N#CC[NH]", "bond_dissociation_enthalpy_kj_per_mol": 430.9}
{"substituent": "cyclopropyl", "molecule": "CS(=O)(=O)C(N)C(=O)NCC1CC1", "product": "CS(=O)(=O)C(N)[C]=O + [NH]CC1CC1", "bond_dissociation_enthalpy_kj_per_mol": 431.2}
{"substituent": "nitro", "molecule": "CS(=O)(=O)C(N)C(=O)NC[N+](=O)[O-]", "product": "CS(=O)(=O)C(N)[C]=O + [NH]C[N+](=O)[O-]", "bond_dissociation_enthalpy_kj_per_mol": 431.5}
{"substituent": "hydroxy", "molecule": "CS(=O)(=O)C(N)C(=O)NCO", "product": "CS(=O)(=O)C(N)[C]=O + [NH]CO", "bond_dissociation_enthalpy_kj_per_mol": 431.6}
{"substituent": "benzyl", "molecule": "CS(=O)(=O)C(N)C(=O)NCCc1ccccc1", "product": "CS(=O)(=O)C(N)[C]=O + [NH]CCc1ccccc1", "bond_dissociation_enthalpy_kj_per_mol": 436.6}

{"substituent": "isopropyl", "molecule": "CC(C)CC(CO)c1ccc(N)cc1", "product": "[CH2]C(C)C + Nc1ccc([CH]CO)cc1", "bond_dissociation_enthalpy_kj_per_mol": 324.8}
{"substituent": "H", "molecule": "CC(CO)c1ccc(N)cc1", "product": "[CH3] + Nc1ccc([CH]CO)cc1", "bond_dissociation_enthalpy_kj_per_mol": 328.0}
{"substituent": "allyl", "molecule": "C=CCCC(CO)c1ccc(N)cc1", "product": "[CH2]CC=C + Nc1ccc([CH]CO)cc1", "bond_dissociation_enthalpy_kj_per_mol": 328.8}
{"substituent": "chloromethyl", "molecule": "Nc1ccc(C(CO)CCCl)cc1", "product": "Nc1ccc([CH]CO)cc1 + [CH2]CCl", "bond_dissociation_enthalpy_kj_per_mol": 329.4}
{"substituent": "cyanomethyl", "molecule": "N#CCCC(CO)c1ccc(N)cc1", "product": "[CH2]CC#N + Nc1ccc([CH]CO)cc1", "bond_dissociation_enthalpy_kj_per_mol": 336.6}